Computed tautomers (isolated molecules, 298.15 K, ±0.03 eV)

tautomer A: tautomer B, ΔH (A to B) (eV), ΔG (A to B) (eV), B at equilibrium (%)
C#Cc1cccc(NC(=O)CCN)c1: C#Cc1cccc(NC(O)=CCN)c1, 0.907, 0.914, <1
C#Cc1cccc(NC(=O)CCN)c1: C#Cc1cccc(N=C(O)CCN)c1, 0.495, 0.504, <1